## Enthalpies of isomers (computed, gas phase, 298.15 K)

### C9H15BN4O3S (±1.2 kJ/mol)

isomer: relative enthalpy (kJ/mol)
O=C[C@]1(Nc2cnns2)CNCC[C@H]1CB(O)O: 14
O=C[C@]1(Nc2cnns2)CNCC[C@@H]1CB(O)O: 0

### C9H14O (±0.8 kJ/mol)

C=C[C@H](C)O/C=C/C1CC1: 4
C=C[C@H](C)O/C=C\C1CC1: 0

### C8H12O3S (±0.9 kJ/mol)

C=C[C@H](O/C=C/CC(=O)O)SC: 0
C=C[C@H](O/C=C\CC(=O)O)SC: 0

### C10H15ClS (±2 kJ/mol)

CC(C)CC[C@H](Cl)c1cccs1: 11
CC(C)[C@H](Cl)CCc1cccs1: 0

### C16H23P (±1.1 kJ/mol)

C=C[C@@H](C[C@@H](C=C)P(C)C)c1ccc(C)cc1: 3
C=C[C@H](C[C@@H](C=C)P(C)C)c1ccc(C)cc1: 0

### C6H13N3 (±1.7 kJ/mol)

C=CN1CCN(N)CC1: 103
CC(C)(C)CCN=[N+]=[N-]: 73
CN(C)C[C@H](C#N)CN: 0